## Conformers of N[C@@H](/C=N/O)[C@@]1(/C=N\[C@]2(CO)CC[C@@H](CCO)SCS2)C[C@H]1Br (computed, gas phase, atoms numbered as in the SMILES, hydrogens last, ±0.4 kJ/mol)

| conformer | shape | relative energy (kJ/mol) |
| --- | --- | --- |
| 1 | H24-N1-C2-C3 171°; N1-C2-C3-N4 103°; C3-N4-O5-H28 178°; N1-C2-C6-C7 -155°; C2-C6-C7-N8 -91°; hydrogen bond O17-H···O5 2.08 Å | 0.0 |
| 2 | H24-N1-C2-C3 25°; N1-C2-C3-N4 -8°; C3-N4-O5-H28 -178°; N1-C2-C6-C7 -70°; C2-C6-C7-N8 116°; hydrogen bond O11-H···N1 1.90 Å | 8.0 |
| 3 | H24-N1-C2-C3 -61°; N1-C2-C3-N4 -122°; C3-N4-O5-H28 -180°; N1-C2-C6-C7 68°; C2-C6-C7-N8 73° | 16.5 |
| 4 | H24-N1-C2-C3 -45°; N1-C2-C3-N4 107°; C3-N4-O5-H28 -178°; N1-C2-C6-C7 -53°; C2-C6-C7-N8 114°; hydrogen bond O11-H···N1 1.88 Å | 20.6 |